**Isomers (computed, gas phase, 298.15 K, ±0.3 kcal/mol)**

C8H14O2Si:

isomer,ΔH relative to the lowest isomer listed (kcal/mol)
C[Si](C)(C)/C=C/C=C/C(=O)O,0.0
C[Si](C)(C)/C=C/C=C\C(=O)O,1.5
C[Si](C)(C)/C=C\C=C\C(=O)O,1.6
C[Si](C)(C)/C=C\C=C/C(=O)O,3.9

C14H21N7OS2:

isomer,ΔH relative to the lowest isomer listed (kcal/mol)
CC(C)(C)[C@H]1CC[C@](/N=C/N2CSc3c(C=O)nnnc32)(NN)S1,0.0
CC(C)(C)[C@H]1CC[C@@](/N=C/N2CSc3c(C=O)nnnc32)(NN)S1,0.3
CC(C)(C)[C@H]1CC[C@](/N=C\N2CSc3c(C=O)nnnc32)(NN)S1,11.6
CC(C)(C)[C@H]1CC[C@@](/N=C\N2CSc3c(C=O)nnnc32)(NN)S1,11.6

C8H11BF3N5O7:

isomer,ΔH relative to the lowest isomer listed (kcal/mol)
COC(=O)[C@H](CO)n1nnnc1N(O/C=C\OC(F)(F)F)B(O)O,0.0
COC(=O)[C@H](CO)n1nnnc1N(O/C=C/OC(F)(F)F)B(O)O,2.3

C12H21FS:

isomer,ΔH relative to the lowest isomer listed (kcal/mol)
CC(C)(C)[C@]12CCSC[C@H]1CC[C@H]2F,0.0
CC(C)(C)[C@]12CCSC[C@H]1CC[C@@H]2F,1.8
CC(C)(C)[C@]12CCSC[C@@H]1CC[C@@H]2F,10.3
CC(C)(C)[C@]12CCSC[C@@H]1CC[C@H]2F,10.3

C7H9F3O2S:

isomer,ΔH relative to the lowest isomer listed (kcal/mol)
O=C(O)[C@H]1C[C@H](C(F)(F)F)CCS1,0.0
O=C(O)[C@H]1C[C@@H](C(F)(F)F)CCS1,1.9

C12H16F6O:

isomer,ΔH relative to the lowest isomer listed (kcal/mol)
FC(F)(F)O[C@]1(C(F)(F)F)CCC[C@H]2CCCC[C@@H]21,0.0
FC(F)(F)O[C@]1(C(F)(F)F)CCC[C@@H]2CCCC[C@H]21,1.3
FC(F)(F)O[C@]1(C(F)(F)F)CCC[C@H]2CCCC[C@H]21,2.3
FC(F)(F)O[C@]1(C(F)(F)F)CCC[C@@H]2CCCC[C@@H]21,2.9